Computed geometry and vibrations (isolated molecules, Å, at the energy minimum)

C=CCC/C(=N\CC(=C)C)OC, C10H17NO

Frequencies (harmonic, cm-1): 24, 46, 60, 78, 99, 111, 117, 178, 191, 220, 226, 306, 307, 346, 411, 418, 425, 473, 550, 615, 670, 694, 741, 778, 837, 844, 914, 936, 952, 976, 977, 993, 1020, 1043, 1057, 1064, 1082, 1104, 1143, 1184, 1224, 1230, 1251, 1282, 1307, 1315, 1323, 1344, 1358, 1375, 1413, 1452, 1458, 1475, 1482, 1485, 1489, 1499, 1501, 1508, 1519, 1694, 1704, 1725, 3024, 3033, 3043, 3055, 3064, 3066, 3093, 3096, 3128, 3130, 3132, 3136, 3138, 3146, 3165, 3223, 3236
Zero-point energy: 667.1 kJ/mol
Entropy at 298.15 K (vibrations below 60 cm^-1 counted as 60): 500.5 J/(mol K)
Rotational constants (GHz): 0.924, 0.742, 0.472

29
C=CCC/C(=N\CC(=C)C)OC
N -0.718 1.602 0.609
C 1.400 -1.565 -2.249
H 0.797 -3.265 -1.164
H 1.708 -1.187 -3.218
H 2.149 3.892 0.462
H -0.658 -1.544 3.064
O 1.195 2.333 -0.370
H -0.731 0.001 -1.581
H 1.191 -3.543 -2.949
C -1.479 -0.637 1.299
H -1.515 -0.020 3.349
H -2.268 0.485 -0.338
H -2.155 -1.837 -0.301
H 1.310 2.839 1.640
H 2.258 -0.057 -1.007
C 1.302 -0.566 -1.141
C 1.113 -2.860 -2.116
H -1.474 -2.741 1.160
C -1.843 0.673 0.651
H -2.620 1.153 1.249
C 1.253 3.313 0.663
H 0.076 0.008 2.619
C 0.228 0.492 -1.435
H 1.060 -1.076 -0.208
H 0.484 1.024 -2.352
C -0.858 -0.554 2.660
C 0.139 1.490 -0.318
C -1.714 -1.799 0.686
H 0.370 3.947 0.636

C=CCC/C(=N/CC=O)OC, C8H13NO2

Frequencies (harmonic, cm-1): 36, 52, 59, 95, 118, 137, 151, 171, 207, 244, 301, 322, 329, 426, 504, 578, 597, 659, 724, 796, 814, 823, 892, 935, 951, 996, 1025, 1066, 1079, 1112, 1134, 1153, 1177, 1181, 1232, 1247, 1271, 1307, 1321, 1331, 1354, 1409, 1414, 1461, 1469, 1471, 1486, 1492, 1513, 1514, 1695, 1738, 1788, 2917, 3010, 3029, 3043, 3061, 3067, 3069, 3110, 3120, 3135, 3145, 3160, 3235
Zero-point energy: 529.1 kJ/mol
Entropy at 298.15 K (vibrations below 60 cm^-1 counted as 60): 471.4 J/(mol K)
Rotational constants (GHz): 1.927, 0.548, 0.482

24
C=CCC/C(=N/CC=O)OC
H -0.751 -0.488 1.310
N 0.248 0.206 -1.555
C -0.682 1.572 0.680
H -1.986 1.515 2.460
H 0.810 0.267 1.530
H 1.235 -1.973 1.635
O -1.053 -2.148 -2.371
C 0.427 -0.392 -0.452
H 1.525 -3.307 0.504
C 0.914 -2.433 0.702
H -1.496 1.488 -0.041
H 0.041 -2.151 -4.055
H 1.699 -0.865 -2.687
C 0.669 -0.495 -2.742
H -0.131 -2.734 0.773
C -0.039 0.200 0.845
C -0.735 3.180 2.599
C -1.194 2.088 1.988
H 0.041 2.267 0.256
H 0.621 0.180 -3.599
O 1.110 -1.568 -0.410
C -0.188 -1.694 -3.075
H 0.053 3.776 2.158
H -1.138 3.508 3.546

C=CCC/C(=N\CC=O)OC, C8H13NO2

Frequencies (harmonic, cm-1): 40, 59, 62, 72, 106, 148, 167, 204, 231, 261, 336, 354, 415, 433, 464, 506, 613, 646, 704, 765, 841, 862, 944, 952, 968, 1016, 1030, 1052, 1066, 1096, 1122, 1148, 1184, 1223, 1224, 1246, 1250, 1313, 1325, 1337, 1362, 1391, 1409, 1462, 1478, 1490, 1491, 1496, 1507, 1508, 1694, 1727, 1778, 2958, 3024, 3041, 3057, 3068, 3086, 3095, 3123, 3136, 3139, 3151, 3168, 3234
Zero-point energy: 531.5 kJ/mol
Entropy at 298.15 K (vibrations below 60 cm^-1 counted as 60): 466.5 J/(mol K)
Rotational constants (GHz): 1.184, 0.919, 0.692

24
C=CCC/C(=N\CC=O)OC
H -0.995 -2.301 -1.979
N -1.115 -0.521 -0.930
H 1.166 1.855 -1.247
H -2.594 0.959 0.608
H 0.606 -1.660 -1.569
H -3.007 1.220 -1.091
H -2.763 2.627 -0.015
O -1.062 1.715 -0.566
C -0.424 -1.758 -1.221
C 1.864 0.307 0.097
C -0.449 0.559 -0.879
O 0.554 -3.134 0.490
C 1.411 0.913 1.389
C -0.427 -2.597 0.036
C 1.023 0.787 -1.097
C 0.973 0.202 2.427
H 0.648 0.682 3.339
C -2.449 1.616 -0.247
H -1.405 -2.671 0.540
H 2.902 0.584 -0.098
H 0.938 -0.879 2.389
H 1.828 -0.779 0.176
H 1.428 1.996 1.452
H 1.348 0.278 -2.004